Calculated enthalpies of isomers (gas phase, 298.15 K):

**C11H20N4O4S2 (±4 kJ/mol)**

isomer                                                     ΔH relative to the lowest isomer listed (kJ/mol)
O=[N+]([O-])[C@@]12CCC[C@@H]1[C@H](NS(=O)(=O)C1NCCN1)CCS2  190
CCc1cc(S(=O)(=O)NCNC(C)C)nc(S(C)(=O)=O)n1                  0

**C7H9N5O3S (±1.1 kJ/mol)**

isomer                             ΔH relative to the lowest isomer listed (kJ/mol)
O=CO/N=C/n1nc2c(n1)[C@@H](NCCO)S2  0
O=CO/N=C\n1nc2c(n1)[C@@H](NCCO)S2  7

**C12H12N2O2 (±3 kJ/mol)**

isomer                             ΔH relative to the lowest isomer listed (kJ/mol)
CN(C)c1ccc2cccc([N+](=O)[O-])c2c1  300
O=C(O)Cc1cc(Cc2ccccc2)n[nH]1       0
O=C(O)Cc1cc(Cc2ccccc2)[nH]n1       0
CN(C)c1cccc2ccc([N+](=O)[O-])cc12  293
CC(=O)Oc1cc(Cc2ccccc2)n[nH]1       51
COCc1ccnc(Oc2ccccc2)n1             105

**C8H12O3 (±2 kJ/mol)**

isomer                        ΔH relative to the lowest isomer listed (kJ/mol)
C=CCC[C@@H](CC=O)C(=O)O       114
C=C[C@@H](C)O/C=C\CC(=O)O     171
C[C@@H]1C[C@H](C(=O)O)CCC1=O  0
CC#C[C@@H](O)C(=O)CCOC        317
C=CC[C@@H](C=O)CC(=O)OC       149

**C14H17FO (±3 kJ/mol)**

isomer                               ΔH relative to the lowest isomer listed (kJ/mol)
C=C[C@@H](O/C=C\c1ccc(F)cc1)C(C)C    132
C=C[C@@H](C[C@H](C=C)c1ccc(F)cc1)OC  170
C=CO[C@@H](/C=C/C(C)C)c1ccc(F)cc1    144
O=Cc1cccc(CC[C@@H]2CC[C@H](F)C2)c1   0
C=C[C@@H](CF)OC/C=C/c1ccc(C)cc1      159

**C10H20O (±0.9 kJ/mol)**

isomer                         ΔH relative to the lowest isomer listed (kJ/mol)
CC(C)(C)[C@@H]1CCC[C@H](O)C1   0
CC(C)(C)[C@@H]1CCC[C@@H](O)C1  2